Calculated bonds broken and formed (gas phase, 298.15 K, bond dissociation enthalpies in kJ/mol, ±2 kJ/mol):

CCCC=CCBr + Br → CCCC=C(Br)CBr + [H][H]; broken C-H in CCCC=CCBr 450.4, Br-H in Br 364.7; formed C-Br in CCCC=C(Br)CBr 325.5, H-H in [H][H] 435.4; ΔH 815.1 - 760.9 = 54.2 kJ/mol

CCCC=CCC(C)(C)C + Cl → CCl + CCCC=CCC(C)C; broken C-C in CCCC=CCC(C)(C)C 366.5, Cl-H in Cl 431.1; formed C-Cl in CCl 349.7, C-H in CCCC=CCC(C)C 407.1; ΔH 797.6 - 756.8 = 40.8 kJ/mol

CCCC=CCC=O + F → O=CCC=CCF + CC; broken C-C in CCCC=CCC=O 310.8, F-H in F 570.3; formed C-F in O=CCC=CCF 406.3, C-H in CC 422.8; ΔH 881.1 - 829.1 = 52.0 kJ/mol